## Conformers (computed, gas phase, atoms numbered as in the SMILES, hydrogens last, ±0.1 kcal/mol)

### NCc1ccc(Cc2ccccc2)cc1

conformer: shape | ΔE (kcal/mol)
1: H16-N1-C2-C3 57°; N1-C2-C3-C4 -91°; C5-C6-C7-C8 115°; C6-C7-C8-C9 -65° | 0.00
2: H16-N1-C2-C3 58°; N1-C2-C3-C4 -84°; C5-C6-C7-C8 137°; C6-C7-C8-C9 -65° | 0.01
3: H16-N1-C2-C3 -57°; N1-C2-C3-C4 -88°; C5-C6-C7-C8 -115°; C6-C7-C8-C9 64° | 0.02
4: H16-N1-C2-C3 -58°; N1-C2-C3-C4 -91°; C5-C6-C7-C8 -69°; C6-C7-C8-C9 149° | 0.08
5: H16-N1-C2-C3 178°; N1-C2-C3-C4 -47°; C5-C6-C7-C8 -147°; C6-C7-C8-C9 -112° | 0.11

### NCc1ccc(F)cc1

1: H10-N1-C2-C3 -176°; N1-C2-C3-C4 42° | 0.00
2: H10-N1-C2-C3 57°; N1-C2-C3-C4 -88° | 0.23